Distorted molecules: calculated positions (Å), relaxed positions (Å), forces (eV/Å, ±0.009) and work on the way back, half of force times distance (eV); atoms in the order of the SMILES, hydrogens last

CC(C)[C@H](NCN)C(=O)O

Positions:
C1 0.953 0.747 -1.966
C2 -0.191 -0.221 -1.519
C3 0.030 -1.676 -1.618
C4 -0.559 0.118 0.014
N5 0.628 -0.098 0.879
C6 0.777 0.488 2.321
N7 1.118 1.891 2.113
C8 -1.676 -0.540 0.660
O9 -1.691 -1.554 1.366
O10 -2.896 -0.131 0.155
H11 1.039 0.500 -2.967
H12 1.744 0.473 -1.357
H13 0.481 1.971 -1.784
H14 -1.167 0.043 -1.929
H15 -0.703 -2.352 -1.211
H16 1.131 -1.888 -1.014
H17 0.183 -1.882 -2.480
H18 -0.652 1.269 0.158
H19 0.717 -1.004 1.132
H20 1.464 -0.023 2.920
H21 -0.179 0.668 2.794
H22 1.984 1.915 1.532
H23 0.466 2.401 1.659
H24 -3.586 -0.488 0.322

Relaxed positions:
C1 0.866 0.717 -1.945
C2 -0.203 -0.204 -1.377
C3 0.177 -1.667 -1.573
C4 -0.443 0.122 0.110
N5 0.712 -0.176 0.928
C6 0.714 0.525 2.214
N7 1.145 1.902 2.139
C8 -1.682 -0.609 0.599
O9 -1.682 -1.556 1.343
O10 -2.815 -0.094 0.079
H11 1.042 0.494 -2.997
H12 1.801 0.587 -1.402
H13 0.568 1.763 -1.867
H14 -1.145 -0.013 -1.897
H15 -0.573 -2.345 -1.164
H16 1.132 -1.882 -1.094
H17 0.283 -1.888 -2.636
H18 -0.655 1.192 0.176
H19 0.726 -1.173 1.108
H20 1.400 -0.017 2.863
H21 -0.271 0.510 2.696
H22 1.993 1.962 1.590
H23 0.452 2.482 1.688
H24 -3.541 -0.635 0.417

Forces:
C1 -4.940 2.184 1.611
C2 -2.357 2.066 3.119
C3 2.701 1.454 10.916
C4 3.329 3.345 1.900
N5 1.090 1.884 1.173
C6 -3.050 3.771 -4.188
N7 5.247 -1.822 1.806
C8 -4.457 -4.212 0.010
O9 1.050 2.160 -0.686
O10 14.708 8.934 -4.192
H11 0.867 0.230 -2.127
H12 1.887 0.225 0.898
H13 1.862 -3.777 -0.647
H14 0.206 0.057 -0.873
H15 -0.404 0.204 0.403
H16 -3.011 0.278 -1.576
H17 1.994 -2.937 -10.698
H18 -0.549 -1.725 -0.852
H19 0.099 -4.105 -0.104
H20 0.994 -0.901 0.397
H21 -0.509 -1.242 0.533
H22 -1.013 0.202 0.660
H23 -2.769 1.606 -1.641
H24 -12.977 -7.880 4.156

Work:
C1 0.199
C2 0.253
C3 0.451
C4 0.291
N5 0.001
C6 0.390
N7 0.084
C8 0.158
O9 0.010
O10 0.920
H11 0.033
H12 0.046
H13 0.501
H14 -0.013
H15 -0.016
H16 0.062
H17 0.943
H18 0.060
H19 0.349
H20 -0.046
H21 0.095
H22 0.019
H23 0.061
H24 0.485

Sum of the work: 5.336 eV. Energy above the relaxed shape: 5.290 eV

C=CC[C@H]1C(=O)OC[C@H]1C(C)C

Positions:
C1 1.722 2.416 -1.448
C2 1.222 2.439 -0.221
C3 -0.187 1.978 0.090
C4 -0.238 0.877 1.113
C5 -1.582 0.540 1.625
O6 -2.588 1.268 1.698
O7 -1.650 -0.733 2.054
C8 -0.348 -1.347 1.813
C9 0.356 -0.515 0.763
C10 0.062 -0.921 -0.754
C11 -1.427 -1.117 -1.025
C12 0.791 -2.194 -0.999
H13 2.767 2.775 -1.586
H14 1.164 2.112 -2.309
H15 1.815 2.766 0.612
H16 -0.758 2.800 0.500
H17 -0.676 1.645 -0.811
H18 0.352 1.242 2.019
H19 -0.588 -2.396 1.469
H20 0.192 -1.406 2.745
H21 1.392 -0.556 0.899
H22 0.487 -0.163 -1.365
H23 -1.513 -1.416 -2.083
H24 -1.873 -1.882 -0.410
H25 -1.966 -0.194 -0.899
H26 0.493 -3.042 -0.386
H27 1.882 -2.139 -0.863
H28 0.684 -2.583 -2.059

Relaxed positions:
C1 1.737 2.441 -1.452
C2 1.204 2.416 -0.232
C3 -0.192 1.978 0.081
C4 -0.214 0.859 1.112
C5 -1.605 0.535 1.623
O6 -2.554 1.261 1.699
O7 -1.641 -0.758 2.022
C8 -0.366 -1.382 1.784
C9 0.343 -0.520 0.737
C10 0.073 -0.962 -0.708
C11 -1.409 -1.125 -1.040
C12 0.828 -2.252 -1.014
H13 2.750 2.776 -1.618
H14 1.165 2.136 -2.318
H15 1.808 2.733 0.614
H16 -0.766 2.809 0.497
H17 -0.702 1.672 -0.832
H18 0.332 1.204 2.000
H19 -0.563 -2.400 1.461
H20 0.183 -1.406 2.727
H21 1.422 -0.551 0.898
H22 0.484 -0.184 -1.354
H23 -1.524 -1.400 -2.088
H24 -1.866 -1.912 -0.438
H25 -1.981 -0.212 -0.874
H26 0.469 -3.078 -0.397
H27 1.896 -2.136 -0.836
H28 0.686 -2.539 -2.055

Forces:
C1 1.733 0.764 0.171
C2 -1.183 -0.686 -0.018
C3 0.470 0.292 0.010
C4 2.062 -0.072 1.116
C5 -3.898 1.656 0.690
O6 2.614 -1.477 -0.334
O7 1.084 0.084 -0.231
C8 -1.137 -1.835 -0.786
C9 -1.984 0.750 -1.401
C10 -0.527 -0.739 2.601
C11 0.675 0.281 -1.124
C12 1.278 -1.822 -1.811
H13 -0.954 -0.373 -0.154
H14 -0.202 -0.155 -0.260
H15 0.252 0.146 0.237
H16 -0.246 0.277 0.004
H17 -0.195 0.074 -0.416
H18 -0.736 -0.381 -0.775
H19 0.404 1.075 0.422
H20 0.163 0.107 0.315
H21 1.583 0.080 0.231
H22 0.182 0.738 -0.540
H23 -0.228 0.047 0.394
H24 -0.061 -0.227 0.231
H25 -0.405 0.275 0.076
H26 -0.380 0.136 0.262
H27 -0.251 0.365 0.079
H28 -0.114 0.621 1.012

Work:
C1 0.022
C2 0.019
C3 -0.001
C4 0.025
C5 0.040
O6 0.049
O7 0.008
C8 0.054
C9 0.029
C10 0.072
C11 0.013
C12 0.090
H13 0.010
H14 -0.001
H15 -0.003
H16 0.002
H17 0.008
H18 0.022
H19 0.001
H20 -0.004
H21 0.024
H22 -0.011
H23 0.001
H24 0.000
H25 0.002
H26 0.001
H27 0.000
H28 0.016

Sum of the work: 0.487 eV. Energy above the relaxed shape: 0.491 eV

O=C(O)C/C(O)=C/C(=O)COC(F)(F)F

Positions:
O1 -1.798 0.862 -2.893
C2 -1.182 -0.130 -3.260
O3 -1.091 -0.466 -4.533
C4 -0.580 -1.174 -2.330
C5 -0.954 -0.903 -0.885
O6 -2.214 -1.245 -0.619
C7 -0.120 -0.380 0.037
C8 -0.565 -0.152 1.336
O9 -1.704 -0.473 1.727
C10 0.338 0.480 2.386
O11 1.670 0.604 1.880
C12 2.556 1.298 2.619
F13 3.755 1.240 2.083
F14 2.675 0.682 3.818
F15 2.196 2.536 2.850
H16 -1.505 0.178 -5.101
H17 0.466 -1.066 -2.434
H18 -0.956 -2.128 -2.632
H19 -2.356 -1.015 0.343
H20 0.884 -0.115 -0.231
H21 -0.054 1.485 2.632
H22 0.352 -0.105 3.269

Relaxed positions:
O1 -1.754 0.891 -2.898
C2 -1.224 -0.128 -3.241
O3 -1.091 -0.501 -4.528
C4 -0.587 -1.148 -2.325
C5 -0.955 -0.909 -0.900
O6 -2.191 -1.273 -0.613
C7 -0.103 -0.364 0.011
C8 -0.555 -0.141 1.355
O9 -1.693 -0.429 1.746
C10 0.357 0.498 2.377
O11 1.683 0.595 1.852
C12 2.551 1.251 2.636
F13 3.730 1.237 2.046
F14 2.672 0.688 3.842
F15 2.194 2.522 2.840
H16 -1.490 0.200 -5.058
H17 0.492 -1.091 -2.461
H18 -0.911 -2.142 -2.633
H19 -2.336 -1.042 0.341
H20 0.896 -0.091 -0.279
H21 -0.033 1.489 2.610
H22 0.347 -0.114 3.277

Forces:
O1 1.142 -1.117 -0.314
C2 -2.106 1.550 1.274
O3 0.951 -1.206 -0.565
C4 -0.878 1.446 0.660
C5 -1.295 -0.621 -1.098
O6 0.629 0.180 0.031
C7 1.036 0.189 -0.943
C8 -0.674 -0.112 1.780
O9 0.256 0.309 0.069
C10 0.017 1.300 -0.678
O11 0.432 0.322 -0.915
C12 -0.343 -2.008 1.078
F13 -0.201 0.400 -0.646
F14 -0.044 0.357 0.348
F15 -0.011 0.720 -0.142
H16 -0.315 0.576 0.051
H17 1.230 -0.413 -0.194
H18 0.088 -0.660 -0.176
H19 0.051 -0.073 -0.145
H20 0.134 0.019 -0.114
H21 0.042 -0.470 -0.149
H22 -0.140 -0.686 0.790

Work:
O1 0.010
C2 0.058
O3 0.020
C4 0.024
C5 0.011
O6 0.005
C7 0.023
C8 0.013
O9 0.009
C10 0.015
O11 0.014
C12 0.057
F13 0.014
F14 0.005
F15 -0.004
H16 0.005
H17 0.024
H18 0.007
H19 0.002
H20 0.004
H21 0.001
H22 0.007

Sum of the work: 0.321 eV. Energy above the relaxed shape: 0.317 eV

OB(O)/C=C\C=N\c1ccncc1

Positions:
O1 -0.597 2.076 1.651
B2 -1.221 2.924 0.840
O3 -1.713 4.104 1.275
C4 -1.503 2.668 -0.735
C5 -1.171 1.656 -1.506
C6 -0.490 0.429 -1.267
N7 -0.054 0.066 -0.126
C8 0.568 -1.197 0.044
C9 0.117 -2.343 -0.537
C10 0.792 -3.582 -0.354
N11 1.881 -3.662 0.402
C12 2.318 -2.546 0.957
C13 1.703 -1.297 0.869
H14 -0.319 1.252 1.187
H15 -1.501 4.194 2.209
H16 -2.012 3.470 -1.208
H17 -1.462 1.777 -2.598
H18 -0.281 -0.229 -2.110
H19 -0.837 -2.326 -1.114
H20 0.375 -4.469 -0.779
H21 3.217 -2.621 1.551
H22 2.165 -0.411 1.299

Relaxed positions:
O1 -0.595 2.063 1.651
B2 -1.219 2.916 0.814
O3 -1.688 4.111 1.281
C4 -1.481 2.681 -0.724
C5 -1.168 1.662 -1.549
C6 -0.465 0.415 -1.251
N7 -0.044 0.068 -0.093
C8 0.582 -1.188 0.044
C9 0.081 -2.348 -0.541
C10 0.761 -3.541 -0.329
N11 1.870 -3.649 0.404
C12 2.328 -2.527 0.969
C13 1.722 -1.287 0.835
H14 -0.321 1.251 1.178
H15 -1.510 4.209 2.219
H16 -2.009 3.497 -1.207
H17 -1.454 1.741 -2.592
H18 -0.294 -0.245 -2.106
H19 -0.831 -2.331 -1.121
H20 0.388 -4.458 -0.766
H21 3.225 -2.629 1.565
H22 2.125 -0.411 1.321

Forces:
O1 0.475 -0.607 0.524
B2 -0.508 -0.337 -1.828
O3 0.057 0.387 0.592
C4 0.321 0.827 2.698
C5 -0.745 -0.018 -3.589
C6 0.836 -1.103 0.220
N7 0.200 -0.381 1.125
C8 0.812 1.130 0.552
C9 -1.410 -1.887 -1.193
C10 -0.527 2.041 0.522
N11 -0.151 -0.968 -0.523
C12 0.201 1.144 0.662
C13 0.080 -0.063 -0.686
H14 -0.100 0.233 -0.009
H15 -0.133 0.190 -0.026
H16 -0.396 0.576 -0.420
H17 0.385 -0.343 1.324
H18 -0.224 0.101 -0.258
H19 0.929 -0.052 0.415
H20 0.045 -0.476 -0.204
H21 0.095 -0.126 0.036
H22 -0.241 -0.266 0.067

Work:
O1 0.004
B2 0.025
O3 0.004
C4 0.024
C5 0.076
C6 0.020
N7 0.019
C8 0.011
C9 0.032
C10 0.057
N11 -0.006
C12 0.016
C13 0.012
H14 0.000
H15 0.002
H16 0.007
H17 0.012
H18 0.000
H19 0.001
H20 -0.004
H21 0.001
H22 0.006

Sum of the work: 0.319 eV. Energy above the relaxed shape: 0.323 eV